Bond strengths, calculated (gas phase, 298.15 K, machine-learned potential, ±0.02 eV)

COc1noc(Br)n1:

bond: radicals formed, bond dissociation enthalpy (eV)
- C-O: [CH3] (methyl radical) + [O]c1noc(Br)n1, 3.143
- C-O: C[O] (methoxy radical) + Brc1n[c]no1, 4.859
- C-Br: COc1n[c]on1 + [Br] (bromine atom), 3.635
- C-H: [CH2]Oc1noc(Br)n1 + [H] (hydrogen atom), 4.359

COc1noc(C)n1:

- C-O: [CH3] (methyl radical) + Cc1nc([O])no1, 3.076
- C-O: C[O] (methoxy radical) + Cc1n[c]no1, 4.827
- C-C: COc1n[c]on1 + [CH3] (methyl radical), 4.969
- C-H: [CH2]Oc1noc(C)n1 + [H] (hydrogen atom), 4.339
- C-H: [CH2]c1nc(OC)no1 + [H] (hydrogen atom), 4.058